# Isomers (calculated, gas phase, 298.15 K, machine-learned potential, ±0.9 kJ/mol)

## C6H7F3OS

isomer: enthalpy above the lowest of these (kJ/mol)
- O=C(/C=C\CC(F)(F)F)CS: 2.2
- O=C(/C=C/CC(F)(F)F)CS: 0.0

## C8H10O3

- O=C[C@H]1C[C@@H](C2CC2)OC1=O: 0.9
- O=C[C@H]1C[C@H](C2CC2)OC1=O: 0.0